Calculated reaction enthalpies from bond strengths (gas phase, 298.15 K, bond dissociation enthalpies in kJ/mol, ±2 kJ/mol)

CC(=O)CCCCCC1CC1 + [H][H] → CCCCCC(C)=O + C1CC1
Broken: C-C in CC(=O)CCCCCC1CC1 410.5, H-H in [H][H] 435.4
Formed: C-H in CCCCCC(C)=O 424.3, C-H in C1CC1 454.7
ΔH = 845.9 - 879.0 = -33.1 kJ/mol

CC(=O)CCCCCC=O + [H][H] → C=O + CCCCCC(C)=O
Broken: C-C in CC(=O)CCCCCC=O 350.1, H-H in [H][H] 435.4
Formed: C-H in C=O 368.5, C-H in CCCCCC(C)=O 424.3
ΔH = 785.5 - 792.8 = -7.3 kJ/mol

CC(=O)CCCCCCl + OO → CC(=O)CCCO + OCCCl
Broken: C-C in CC(=O)CCCCCCl 374.1, O-O in OO 209.5
Formed: C-O in CC(=O)CCCO 400.5, C-O in OCCCl 396.9
ΔH = 583.6 - 797.4 = -213.8 kJ/mol

CC(=O)CCCCCN(C)C + [H][H] → CC=O + CCCCCN(C)C
Broken: C-C in CC(=O)CCCCCN(C)C 352.8, H-H in [H][H] 435.4
Formed: C-H in CC=O 372.9, C-H in CCCCCN(C)C 424.1
ΔH = 788.2 - 797.0 = -8.8 kJ/mol

CC(=O)CCCCCNC(C)=O + [H][H] → CCCCCNC(C)=O + CC=O
Broken: C-C in CC(=O)CCCCCNC(C)=O 358.3, H-H in [H][H] 435.4
Formed: C-H in CCCCCNC(C)=O 423.6, C-H in CC=O 372.9
ΔH = 793.7 - 796.5 = -2.8 kJ/mol